Reaction thermochemistry (computed, isolated molecules, 298.15 K, ±0.7 kcal/mol):

| reaction | ΔH (kcal/mol) | Gibbs energy of reaction (kcal/mol) |
| --- | --- | --- |
| CC(C)(C)c1ncccc1Cl + ClCl → CC(C)(CCl)c1ncccc1Cl + Cl | -28.7 | -28.0 |
| CC(C)(C)c1ncccc1Cl + C → CC(C)C + Cc1ncccc1Cl | -0.3 | -2.7 |
| FC(F)(F)C1CCCC(Cc2ccccc2)N1 + O[N+](=O)[O-] → O=[N+]([O-])c1ccccc1CC1CCCC(C(F)(F)F)N1 + O | -26.2 | -24.2 |
| FC(F)(F)C1CCCC(Cc2ccccc2)N1 + ClCl → FC(F)(F)C1CC(Cl)CC(Cc2ccccc2)N1 + Cl | -29.7 | -28.8 |
| CS(=O)(=O)CNC(=O)c1cccc(N)c1 + C → CS(=O)(=O)CNC=O + Cc1cccc(N)c1 | 10.1 | 6.5 |
| CS(=O)(=O)CNC(=O)c1cccc(N)c1 + O[N+](=O)[O-] → CS(=O)(=O)CNC(=O)c1cc(N)cc([N+](=O)[O-])c1 + O | -29.5 | -27.8 |
| CCc1cccc(OCBr)c1 + ClCl → CCc1cccc(OC(Cl)Br)c1 + Cl | -25.3 | -24.4 |
| CCc1cccc(OCBr)c1 + ClCl → CCc1cccc(OCBr)c1Cl + Cl | -27.2 | -26.4 |
| CS(=O)(=O)C(N)C(=O)OCO + ClCl → CS(=O)(=O)C(N)(Cl)C(=O)OCO + Cl | -26.2 | -25.4 |
| CS(=O)(=O)C(N)C(=O)OCO + ClCl → NC(C(=O)OCO)S(=O)(=O)CCl + Cl | -20.7 | -19.9 |
| CC(C=O)CC(=O)O + C#N → CC(CC(=O)O)C(O)C#N | -14.6 | -2.5 |
| CC(C=O)CC(=O)O + OO → CC(CC(=O)O)C(=O)O + O | -88.5 | -87.0 |